Bonds broken and formed, calculated (isolated molecules, 298.15 K, bond dissociation enthalpies in kJ/mol, from a machine-learned potential, ±2 kJ/mol):

CC(=O)OCOC(=O)CN(C)C + F (hydrogen fluoride) → CN(C)CC(=O)F + CC(=O)OCO; broken C-O in CC(=O)OCOC(=O)CN(C)C 394.6, F-H in F (hydrogen fluoride) 570.3; formed C-F in CN(C)CC(=O)F 500.6, O-H in CC(=O)OCO 449.6; ΔH 964.9 - 950.2 = 14.7 kJ/mol

CC(=O)CCC(C)C(C)(C)C + Cl (hydrogen chloride) → CC(=O)CCC(Cl)C(C)(C)C + C (methane); broken C-C in CC(=O)CCC(C)C(C)(C)C 360.7, Cl-H in Cl (hydrogen chloride) 431.1; formed C-Cl in CC(=O)CCC(Cl)C(C)(C)C 361.1, C-H in C (methane) 438.0; ΔH 791.8 - 799.1 = -7.3 kJ/mol

CCNC(=O)C(N)Cc1ccccc1 + [H][H] (hydrogen) → N (ammonia) + CCNC(=O)CCc1ccccc1; broken N-C in CCNC(=O)C(N)Cc1ccccc1 352.5, H-H in [H][H] (hydrogen) 435.4; formed N-H in N (ammonia) 448.6, C-H in CCNC(=O)CCc1ccccc1 398.6; ΔH 787.9 - 847.2 = -59.3 kJ/mol

CCc1nc(C)c[nH]1 + OO (hydrogen peroxide) → O (water) + Cc1c[nH]c(C(C)O)n1; broken H-C in CCc1nc(C)c[nH]1 361.6, O-O in OO (hydrogen peroxide) 209.5; formed H-O in O (water) 496.4, C-O in Cc1c[nH]c(C(C)O)n1 349.4; ΔH 571.1 - 845.8 = -274.7 kJ/mol

NCCC(=O)OO[N+](=O)[O-] + CCl (chloromethane) → CCC(=O)OO[N+](=O)[O-] + NCCl; broken C-C in NCCC(=O)OO[N+](=O)[O-] 337.8, C-Cl in CCl (chloromethane) 349.7; formed C-C in CCC(=O)OO[N+](=O)[O-] 365.5, C-Cl in NCCl 342.8; ΔH 687.5 - 708.3 = -20.8 kJ/mol